**Bonds broken and formed, calculated (gas phase, 298.15 K, bond dissociation enthalpies in kJ/mol, from a machine-learned potential, ±2 kJ/mol)**

NC1CCN(C=O)CC1 + CCl -> CC1CCN(C=O)CC1 + NCl
Broken: C-N in NC1CCN(C=O)CC1 363, C-Cl in CCl 350
Formed: C-C in CC1CCN(C=O)CC1 375, N-Cl in NCl 256
ΔH = 713 - 631 = 82 kJ/mol